Enthalpies of homolysis (computed, gas phase, 298.15 K, some bonds left out, ±1.9 kJ/mol):

CN1CC(CCO)C1

bond: radicals formed | enthalpy of homolysis (kJ/mol)
C-N: [CH3] (methyl radical) + OCCC1C[N]C1 | 342.3
C-C: [CH2]C1CN(C)C1 + [CH2]O | 366.1
C-H: CN1CC(C[CH]O)C1 + [H] (hydrogen atom) | 390.4
C-H: [CH2]N1CC(CCO)C1 + [H] (hydrogen atom) | 395.1
C-C: CN1C[CH]C1 + [CH2]CO | 395.2
C-H: CN1[CH]C(CCO)C1 + [H] (hydrogen atom) | 400.8
C-O: [CH2]CC1CN(C)C1 + [OH] (hydroxyl radical) | 402.8
C-H: CN1CC([CH]CO)C1 + [H] (hydrogen atom) | 412.2
C-H: CN1C[C](CCO)C1 + [H] (hydrogen atom) | 421.8
O-H: CN1CC(CC[O])C1 + [H] (hydrogen atom) | 448.1

CC(=O)OC=CCO

C-O: C[C]=O (acetyl radical) + [O]C=CCO | 313.6
C-H: CC(=O)OC=C[CH]O + [H] (hydrogen atom) | 326.4
C-O: [CH2]C=COC(C)=O + [OH] (hydroxyl radical) | 327.2
C-C: [CH3] (methyl radical) + O=[C]OC=CCO | 398.5
C-H: [CH2]C(=O)OC=CCO + [H] (hydrogen atom) | 411.3
C-C: [CH]=COC(C)=O + [CH2]O | 419.3
C-O: CC([O])=O + [CH]=CCO | 420.3
O-H: CC(=O)OC=CC[O] + [H] (hydrogen atom) | 443.8
C-H: CC(=O)O[C]=CCO + [H] (hydrogen atom) | 465.6
C-H: CC(=O)OC=[C]CO + [H] (hydrogen atom) | 467.6

NC(O)C(=O)OCF

C-N: [NH2] (amino radical) + O=C([CH]O)OCF | 312.7
C-H: N[C](O)C(=O)OCF + [H] (hydrogen atom) | 319.2
C-O: N[CH]C(=O)OCF + [OH] (hydroxyl radical) | 327.5
C-C: N[CH]O + O=[C]OCF | 366.9
C-O: NC(O)[C]=O + [O]CF | 399.1
C-H: NC(O)C(=O)O[CH]F + [H] (hydrogen atom) | 426.4
N-H: [NH]C(O)C(=O)OCF + [H] (hydrogen atom) | 430.3
O-H: NC([O])C(=O)OCF + [H] (hydrogen atom) | 455.3
C-F: [CH2]OC(=O)C(N)O + [F] (fluorine atom) | 479.9

CCCNCOC

C-O: [CH2]NCCC + C[O] (methoxy radical) | 345.5
C-C: [CH2]C (ethyl radical) + [CH2]NCOC | 346.4
C-O: CCCNC[O] + [CH3] (methyl radical) | 347.5
C-N: CCC[NH] + [CH2]OC | 350.3
C-N: [CH2]CC + COC[NH] | 352.3
C-C: [CH3] (methyl radical) + [CH2]CNCOC | 374.1
C-H: CC[CH]NCOC + [H] (hydrogen atom) | 387.7
C-H: CCCN[CH]OC + [H] (hydrogen atom) | 397.8
C-H: [CH2]OCNCCC + [H] (hydrogen atom) | 401.0
N-H: CCC[N]COC + [H] (hydrogen atom) | 401.5
C-H: C[CH]CNCOC + [H] (hydrogen atom) | 413.3
C-H: [CH2]CCNCOC + [H] (hydrogen atom) | 423.9

c1nncc2sncc12

C-H: [c]1nncc2sncc12 + [H] (hydrogen atom) | 451.0
C-H: [c]1nncc2cnsc12 + [H] (hydrogen atom) | 453.2
C-H: [c]1nsc2cnncc12 + [H] (hydrogen atom) | 464.7

CSc1ncnnc1C

C-S: [CH3] (methyl radical) + Cc1nncnc1[S] | 328.9
C-S: C[S] + Cc1[c]ncnn1 | 353.7
C-H: [CH2]c1nncnc1SC + [H] (hydrogen atom) | 385.4
C-H: [CH2]Sc1ncnnc1C + [H] (hydrogen atom) | 399.7
C-C: CSc1[c]nncn1 + [CH3] (methyl radical) | 429.9
C-H: CSc1n[c]nnc1C + [H] (hydrogen atom) | 460.2

CSc1cccc(N)n1

C-S: [CH3] (methyl radical) + Nc1cccc([S])n1 | 302.4
C-S: C[S] + Nc1ccc[c]n1 | 353.1
N-H: CSc1cccc([NH])n1 + [H] (hydrogen atom) | 391.3
C-H: [CH2]Sc1cccc(N)n1 + [H] (hydrogen atom) | 394.7
C-N: CSc1ccc[c]n1 + [NH2] (amino radical) | 440.0
C-H: CSc1c[c]cc(N)n1 + [H] (hydrogen atom) | 469.0
C-H: CSc1cc[c]c(N)n1 + [H] (hydrogen atom) | 476.9
C-H: CSc1[c]ccc(N)n1 + [H] (hydrogen atom) | 481.1

C=CC(O)C(=O)O

C-C: C=C[CH]O + O=[C]O | 306.7
C-H: C=C[C](O)C(=O)O + [H] (hydrogen atom) | 311.8
C-O: C=C[CH]C(=O)O + [OH] (hydroxyl radical) | 321.2
C-C: [CH]=C (vinyl radical) + O=C(O)[CH]O | 356.7
O-H: C=CC([O])C(=O)O + [H] (hydrogen atom) | 457.5
C-H: C=[C]C(O)C(=O)O + [H] (hydrogen atom) | 462.9
C-H: [CH]=CC(O)C(=O)O + [H] (hydrogen atom) | 469.0
O-H: C=CC(O)C([O])=O + [H] (hydrogen atom) | 470.2